Conformers, calculated (isolated molecules, atoms numbered as in the SMILES, hydrogens last, ±0.1 kcal/mol):

**CC(=O)CNC(=O)[C@H](N)F**

conformer	shape	ΔE (kcal/mol)
1	C1-C2-C4-N5 -178°; C2-C4-N5-C6 -171°; C4-N5-C6-O7 -4°; N5-C6-C8-N9 95°; C6-C8-N9-H18 175°	0.00
2	C1-C2-C4-N5 180°; C2-C4-N5-C6 166°; C4-N5-C6-O7 4°; N5-C6-C8-N9 146°; C6-C8-N9-H18 140°; hydrogen bond N9-H···O7 2.23 Å	0.05
3	C1-C2-C4-N5 -171°; C2-C4-N5-C6 71°; C4-N5-C6-O7 20°; N5-C6-C8-N9 105°; C6-C8-N9-H18 180°	0.47
4	C1-C2-C4-N5 168°; C2-C4-N5-C6 -83°; C4-N5-C6-O7 -11°; N5-C6-C8-N9 96°; C6-C8-N9-H18 175°	1.25
5	C1-C2-C4-N5 28°; C2-C4-N5-C6 -91°; C4-N5-C6-O7 -1°; N5-C6-C8-N9 100°; C6-C8-N9-H18 175°	1.81

**COC(=O)c1c[nH]c(NC(C)=O)n1**

conformer	shape	ΔE (kcal/mol)
1	C1-O2-C3-O4 0°; O2-C3-C5-C6 180°; N7-C8-N9-C10 0°; C8-N9-C10-C11 -180°; hydrogen bond N7-H···O12 2.04 Å	0.00
2	C1-O2-C3-O4 0°; O2-C3-C5-C6 0°; N7-C8-N9-C10 0°; C8-N9-C10-C11 180°; hydrogen bond N7-H···O12 2.03 Å	0.43
3	C1-O2-C3-O4 -167°; O2-C3-C5-C6 -168°; N7-C8-N9-C10 0°; C8-N9-C10-C11 180°; hydrogen bond N7-H···O12 2.03 Å	7.55

**S=C(NBr)NC1CCC1**

conformer	shape	ΔE (kcal/mol)
1	S1-C2-N3-Br4 154°; S1-C2-N5-C6 3°; C2-N5-C6-C7 -166°	0.00
2	S1-C2-N3-Br4 -154°; S1-C2-N5-C6 0°; C2-N5-C6-C7 -80°	1.42
3	S1-C2-N3-Br4 153°; S1-C2-N5-C6 0°; C2-N5-C6-C7 -54°	2.36
4	S1-C2-N3-Br4 -128°; S1-C2-N5-C6 -159°; C2-N5-C6-C7 132°	3.37
5	S1-C2-N3-Br4 -129°; S1-C2-N5-C6 -161°; C2-N5-C6-C7 -119°	5.50

**C=C(C)/N=C/C=C/[S@](C)=O**

conformer	shape	ΔE (kcal/mol)
1	C1-C2-N4-C5 -54°; N4-C5-C6-C7 179°; C6-C7-S8-C9 119°	0.00
2	C1-C2-N4-C5 -53°; N4-C5-C6-C7 1°; C6-C7-S8-C9 120°	1.09
3	C1-C2-N4-C5 53°; N4-C5-C6-C7 2°; C6-C7-S8-C9 119°	1.09
4	C1-C2-N4-C5 -53°; N4-C5-C6-C7 -177°; C6-C7-S8-C9 -116°	1.35

**C=C(C)/N=C/C=C\[S@](C)=O**

conformer	shape	ΔE (kcal/mol)
1	C1-C2-N4-C5 180°; N4-C5-C6-C7 -179°; C6-C7-S8-C9 121°	0.00
2	C1-C2-N4-C5 -51°; N4-C5-C6-C7 -177°; C6-C7-S8-C9 122°	1.01
3	C1-C2-N4-C5 54°; N4-C5-C6-C7 177°; C6-C7-S8-C9 -117°	1.48
4	C1-C2-N4-C5 -54°; N4-C5-C6-C7 20°; C6-C7-S8-C9 -93°	1.57
5	C1-C2-N4-C5 52°; N4-C5-C6-C7 20°; C6-C7-S8-C9 -95°	1.62

**C=C(C)/N=C\C=C/[S@](C)=O**

conformer	shape	ΔE (kcal/mol)
1	C1-C2-N4-C5 -66°; N4-C5-C6-C7 172°; C6-C7-S8-C9 -110°	0.00
2	C1-C2-N4-C5 66°; N4-C5-C6-C7 -172°; C6-C7-S8-C9 119°	0.05
3	C1-C2-N4-C5 72°; N4-C5-C6-C7 178°; C6-C7-S8-C9 -116°	0.39